Starfish cut from diamond, C20H24, heated, 1.5 ps at each temperature, calculated

| temperature (K) | bonds left from before heating | pieces | outcome |
| --- | --- | --- | --- |
| 300 | 100% | 1 | holds its shape |
| 700 | 100% | 1 | holds its shape |
| 1100 | 100% | 1 | holds its shape |
| 1600 | 100% | 1 | holds its shape |
| 2200 | 100% | 1 | holds its shape |